Calculated positions (Å), relaxed molecules. Atoms in no particular order

18
C5H8O5
H -0.403 0.354 2.600
H 0.064 2.708 0.430
H -1.782 0.713 0.548
C -0.099 0.784 -0.764
C -0.721 0.976 0.605
H -0.019 -0.085 -3.235
H 0.097 -1.781 -2.681
C -0.035 0.045 1.611
O 0.396 -2.278 1.389
O 1.354 0.185 1.532
O -0.287 -0.457 -1.209
H -1.510 -1.622 1.393
H 1.711 -0.714 1.517
H 1.427 -0.632 -2.364
O -0.606 2.310 1.000
O 0.497 1.649 -1.348
C -0.433 -1.401 1.437
C 0.352 -0.752 -2.462

SMILES: COC(=O)[C@H](O)[C@H](O)C=O


24
C7H16O
H 0.825 -2.869 1.780
H -0.089 -1.386 -0.042
H -2.185 2.403 -1.190
C -0.474 1.099 -1.399
H -1.305 0.315 -3.239
H -0.637 3.235 -1.040
H -0.682 -0.932 -2.164
H -0.419 -0.796 2.364
C 0.566 -0.741 1.891
O 2.646 -1.874 1.713
H -1.219 2.728 -2.628
H 3.128 -2.679 1.906
H 0.083 1.588 0.614
H -2.208 -0.128 -1.791
C 0.408 -0.517 0.395
C 1.326 -2.004 2.228
H -1.396 0.655 0.488
H 1.352 -2.148 3.312
H 1.396 -0.456 -0.065
C -0.380 0.748 0.085
H 1.088 0.108 2.339
C -1.165 2.446 -1.576
C -1.204 0.023 -2.194
H 0.547 1.182 -1.788

SMILES: CC(C)CCCCO


25
C11H11FO2
C 0.540 -0.930 -0.988
C -1.822 1.331 2.500
H 0.083 -2.708 0.150
C -0.690 -0.598 -1.559
H -1.605 -0.940 -1.093
H 0.383 1.234 -4.202
F -2.011 1.270 1.131
O -1.048 -1.524 2.009
C -0.106 -1.037 1.425
H -2.495 0.621 2.976
H -2.038 2.343 2.839
H 2.571 0.649 -3.203
O -0.005 1.199 3.992
C 0.582 -1.748 0.277
C -0.746 0.178 -2.710
C 0.427 0.630 -3.306
C 1.709 -0.471 -1.591
C -0.400 0.972 2.874
H 1.621 -1.932 0.560
H 0.511 0.944 0.926
C 1.656 0.304 -2.745
H 2.668 -0.726 -1.156
H -1.705 0.431 -3.140
C 0.455 0.318 1.819
H 1.463 0.189 2.215

SMILES: O=C(CF)CC(=O)Cc1ccccc1